# Computed proton affinities of FC(F)(F)c1ccnc(-c2ccccc2)c1 (gas phase, 298.15 K, machine-learned potential, ±3 kJ/mol)

ion formed	atom	proton affinity (kJ/mol)
FC(F)(F)c1cc[nH+]c(-c2ccccc2)c1	N	924